Calculated bonds broken and formed (isolated molecules, 298.15 K, bond dissociation enthalpies in kcal/mol, ±0.6 kcal/mol)

CC(=O)OC(C=O)CP(C)C + ClCl → CC(=O)OC(Cl)C=O + CP(C)CCl
Broken: C-C in CC(=O)OC(C=O)CP(C)C 74.7, Cl-Cl in ClCl 57.8
Formed: C-Cl in CC(=O)OC(Cl)C=O 70.0, C-Cl in CP(C)CCl 79.6
ΔH = 132.5 - 149.6 = -17.1 kcal/mol